**Calculated reaction energies (isolated molecules, 298.15 K, ±1.8 to 4 kJ/mol)**

| reaction | type | reaction enthalpy (kJ/mol) |
| --- | --- | --- |
| CC(=O)OC1COC(C(C)(C)C)C1 + methane (C) → CC(=O)OC1COC(C)C1 + isobutane (CC(C)C) | exchange of groups with methane | 18 |
| CC(=O)OC1COC(C(C)(C)C)C1 + methane (C) → ethane (CC) + CC(C)(C)C1CC(OC=O)CO1 | exchange of groups with methane | 43 |
| CC(C)(C)CC(O)CN + chlorine (ClCl) → CC(C)(C)CC(O)(Cl)CN + hydrogen chloride (Cl) | chlorination of a saturated carbon | -144 |
| CC(C)(C)CC(O)CN + chlorine (ClCl) → CC(C)(C)C(Cl)C(O)CN + hydrogen chloride (Cl) | chlorination of a saturated carbon | -122 |
| CO[SiH2]O + chlorine (ClCl) → O[SiH2]OCCl + hydrogen chloride (Cl) | chlorination of a saturated carbon | -133 |
| CS(=O)CO[SiH2]c1ccncc1 + nitric acid (O[N+](=O)[O-]) → CS(=O)CO[SiH2]c1ccnc([N+](=O)[O-])c1 + water (O) | nitration of the aromatic ring with nitric acid | -121 |
| CS(=O)CO[SiH2]c1ccncc1 + chlorine (ClCl) → CS(=O)CO[SiH2]c1ccncc1Cl + hydrogen chloride (Cl) | chlorination of the aromatic ring | -124 |
| C=C(C)Cc1cccc(CCO)c1 + hydrogen bromide (Br) → CC(CBr)Cc1cccc(CCO)c1 | addition of hydrogen bromide to the C=C bond | -69 |
| C=C(C)Cc1cccc(CCO)c1 + methane (C) → isobutene (C=C(C)C) + Cc1cccc(CCO)c1 | exchange of groups with methane | 12 |
| C=C(C)c1ccc(S(C)=O)s1 + nitric acid (O[N+](=O)[O-]) → C=C(C)c1sc(S(C)=O)cc1[N+](=O)[O-] + water (O) | nitration of the aromatic ring with nitric acid | -103 |
| C=C(C)c1ccc(S(C)=O)s1 + hydrogen chloride (Cl) → CS(=O)c1ccc(C(C)(C)Cl)s1 | addition of hydrogen chloride to the C=C bond | -53 |
| CCCCC(C)NC(C)=O + methane (C) → CC(=O)NC(C)C + butane (CCCC) | exchange of groups with methane | 11 |
| CCCCC(C)NC(C)=O + chlorine (ClCl) → CCCCC(C)(Cl)NC(C)=O + hydrogen chloride (Cl) | chlorination of a saturated carbon | -130 |
| Nc1cncnc1C(=O)C1CCNCC1CCO → Nc1cncnc1C(=O)C1CCNCC1CC=O + hydrogen ([H][H]) | loss of hydrogen from the alcohol | 73 |
| Nc1cncnc1C(=O)C1CCNCC1CCO + chlorine (ClCl) → Nc1c(Cl)ncnc1C(=O)C1CCNCC1CCO + hydrogen chloride (Cl) | chlorination of the aromatic ring | -142 |
| CN(C)CNC(=O)OCC=O + water (O) → CN(C)CN + O=CCOC(=O)O | hydrolysis of the C(=O)-N bond | 40 |
| CN(C)CNC(=O)OCC=O + hydrogen cyanide (C#N) → CN(C)CNC(=O)OCC(O)C#N | addition of hydrogen cyanide to the carbonyl group | -70 |
| N#CCOC(=O)C=Cc1ccco1 + 1,3-butadiene (C=CC=C) → N#CCOC(=O)C1CC=CCC1c1ccco1 | Diels-Alder reaction with 1,3-butadiene | -148 |
| N#CCOC(=O)C=Cc1ccco1 + bromine (BrBr) → N#CCOC(=O)C(Br)C(Br)c1ccco1 | addition of bromine to the C=C bond | -74 |
| CC(C)(C)COC(=O)CP(=O)(O)O + chlorine (ClCl) → CC(C)(CCl)COC(=O)CP(=O)(O)O + hydrogen chloride (Cl) | chlorination of a saturated carbon | -119 |
| CC(C)(C)COC(=O)CP(=O)(O)O + chlorine (ClCl) → CC(C)(C)C(Cl)OC(=O)CP(=O)(O)O + hydrogen chloride (Cl) | chlorination of a saturated carbon | -123 |
| CC(C)c1ccc(S)nn1 + chlorine (ClCl) → CC(CCl)c1ccc(S)nn1 + hydrogen chloride (Cl) | chlorination of a saturated carbon | -122 |
| CC(C)c1ccc(S)nn1 + chlorine (ClCl) → CC(C)c1nnc(S)cc1Cl + hydrogen chloride (Cl) | chlorination of the aromatic ring | -118 |